Vibrations, computed (gas phase, harmonic):

c1ccc(-c2cc3ccc(C4CC4)cc3o2)cc1, C17H14O:

Vibrational wavenumbers, cm⁻¹: 22, 51, 56, 81, 119, 160, 196, 251, 275, 312, 315, 399, 402, 407, 455, 498, 509, 535, 600, 626, 648, 667, 692, 700, 740, 755, 774, 797, 803, 828, 835, 838, 856, 874, 910, 925, 932, 934, 962, 967, 989, 1005, 1016, 1043, 1051, 1062, 1070, 1074, 1101, 1133, 1148, 1166, 1174, 1199, 1202, 1207, 1224, 1246, 1270, 1305, 1324, 1340, 1363, 1380, 1423, 1461, 1476, 1485, 1516, 1528, 1532, 1609, 1630, 1637, 1658, 1672, 3143, 3146, 3171, 3177, 3182, 3189, 3194, 3198, 3198, 3208, 3215, 3229, 3243, 3259
Zero-point energy: 682.9 kJ/mol
Entropy at 298.15 K (vibrations below 60 cm^-1 counted as 60): 495.9 J/(mol K)
Rotational constants (GHz): 1.296, 0.185, 0.164

C[C@@H](CO)OC(=O)Cc1ccccc1, C11H14O3:

Vibrational wavenumbers, cm⁻¹: 21, 30, 39, 69, 100, 154, 182, 214, 220, 239, 313, 361, 410, 414, 430, 463, 484, 518, 542, 628, 642, 707, 728, 780, 827, 860, 861, 910, 932, 937, 963, 987, 989, 1008, 1019, 1050, 1090, 1097, 1106, 1154, 1158, 1176, 1176, 1200, 1223, 1248, 1292, 1319, 1332, 1338, 1364, 1387, 1400, 1418, 1439, 1480, 1489, 1496, 1507, 1510, 1533, 1634, 1652, 1796, 3011, 3047, 3077, 3093, 3106, 3126, 3143, 3144, 3176, 3178, 3190, 3199, 3210, 3795
Zero-point energy: 613.4 kJ/mol
Entropy at 298.15 K (vibrations below 60 cm^-1 counted as 60): 488.5 J/(mol K)
Rotational constants (GHz): 1.122, 0.472, 0.385